**Conformers, computed (isolated molecules, atoms numbered as in the SMILES, hydrogens last, ±0.4 kJ/mol)**

**CO[C@@H]1O[C@H](Cl)CC[C@H]1B(O)O**

conformer,shape,relative energy (kJ/mol)
1,C1-O2-C3-O4 -62°; C8-C9-B10-O11 159°; C9-B10-O11-H23 -1°; C9-B10-O12-H24 -177°; O2 on C3 equatorial; Cl6 on C5 equatorial; B10 on C9 equatorial; hydrogen bond O11-H···O2 1.95 Å,0.0
2,C1-O2-C3-O4 -65°; C8-C9-B10-O11 162°; C9-B10-O11-H23 -2°; C9-B10-O12-H24 2°; O2 on C3 equatorial; Cl6 on C5 equatorial; B10 on C9 equatorial; hydrogen bond O11-H···O2 1.94 Å,13.3
3,C1-O2-C3-O4 -66°; C8-C9-B10-O11 72°; C9-B10-O11-H23 -180°; C9-B10-O12-H24 179°; O2 on C3 equatorial; Cl6 on C5 equatorial; B10 on C9 equatorial,25.2
4,C1-O2-C3-O4 64°; C8-C9-B10-O11 51°; C9-B10-O11-H23 177°; C9-B10-O12-H24 -178°; O2 on C3 equatorial; Cl6 on C5 equatorial; B10 on C9 equatorial,33.6

**CO[C@@H]1O[C@@H](N)OC[C@@H]1/C=N/c1ccccc1C(N)=O**

conformer,shape,relative energy (kJ/mol)
1,C1-O2-C3-O4 -63°; O4-C5-N6-H26 -180°; C8-C9-C10-N11 128°; C10-N11-C12-C13 -46°; C16-C17-C18-N19 -168°; O2 on C3 axial; N6 on C5 equatorial; C10 on C9 equatorial; hydrogen bond N19-H···N11 1.97 Å,0.0
2,C1-O2-C3-O4 -64°; O4-C5-N6-H26 180°; C8-C9-C10-N11 123°; C10-N11-C12-C13 48°; C16-C17-C18-N19 170°; O2 on C3 axial; N6 on C5 equatorial; C10 on C9 equatorial; hydrogen bond N19-H···N11 1.97 Å,0.8
3,C1-O2-C3-O4 -64°; O4-C5-N6-H26 59°; C8-C9-C10-N11 131°; C10-N11-C12-C13 -46°; C16-C17-C18-N19 -168°; O2 on C3 axial; N6 on C5 equatorial; C10 on C9 equatorial; hydrogen bond N19-H···N11 1.97 Å,2.6
4,C1-O2-C3-O4 -66°; O4-C5-N6-H26 59°; C8-C9-C10-N11 127°; C10-N11-C12-C13 48°; C16-C17-C18-N19 168°; O2 on C3 axial; N6 on C5 equatorial; C10 on C9 equatorial; hydrogen bond N19-H···N11 1.97 Å,3.1
5,C1-O2-C3-O4 -75°; O4-C5-N6-H26 178°; C8-C9-C10-N11 123°; C10-N11-C12-C13 101°; C16-C17-C18-N19 44°; O2 on C3 axial; N6 on C5 equatorial; C10 on C9 equatorial,12.2

**CO[C@@H]1O[C@@H](N)OC[C@@H]1/C=N\c1ccccc1C(N)=O**

conformer,shape,relative energy (kJ/mol)
1,C1-O2-C3-O4 -64°; O4-C5-N6-H26 60°; C8-C9-C10-N11 126°; C10-N11-C12-C13 70°; C16-C17-C18-N19 164°; O2 on C3 axial; N6 on C5 equatorial; C10 on C9 equatorial; hydrogen bond N19-H···N11 2.02 Å,0.0
2,C1-O2-C3-O4 -68°; O4-C5-N6-H26 -178°; C8-C9-C10-N11 100°; C10-N11-C12-C13 77°; C16-C17-C18-N19 164°; O2 on C3 equatorial; N6 on C5 axial; C10 on C9 axial; hydrogen bond N19-H···N11 2.04 Å,5.5
3,C1-O2-C3-O4 -67°; O4-C5-N6-H26 -178°; C8-C9-C10-N11 129°; C10-N11-C12-C13 92°; C16-C17-C18-N19 49°; O2 on C3 equatorial; N6 on C5 axial; C10 on C9 axial,13.2
4,C1-O2-C3-O4 -65°; O4-C5-N6-H26 -59°; C8-C9-C10-N11 135°; C10-N11-C12-C13 96°; C16-C17-C18-N19 45°; O2 on C3 axial; N6 on C5 equatorial; C10 on C9 equatorial,15.6
5,C1-O2-C3-O4 -162°; O4-C5-N6-H26 -59°; C8-C9-C10-N11 93°; C10-N11-C12-C13 85°; C16-C17-C18-N19 155°; O2 on C3 equatorial; N6 on C5 axial; C10 on C9 axial; hydrogen bond N19-H···N11 2.08 Å,18.3